Geometry (calculated, gas phase, Å, at the energy minimum)

51
C14H28N2O4S2Si
C -1.01 -1.65 0.54
S -2.36 1.69 0.79
C 0.52 2.43 -1.16
O -3.50 2.11 0.03
N -3.04 -0.71 -0.60
C -3.63 -1.98 -0.62
H -1.15 -0.93 -1.46
H 0.12 -1.79 2.35
H -2.13 3.88 0.97
H -3.39 -0.11 -1.33
H -4.20 -3.37 1.85
H -2.82 -0.95 2.16
C -3.16 -2.98 0.33
O -2.50 0.91 1.98
H 4.15 -1.37 0.34
C 1.32 -0.75 0.91
C 1.26 0.10 -0.37
H -1.56 1.31 -1.30
C -0.03 -1.06 1.54
C 3.24 1.15 -2.59
N -1.58 3.07 1.22
H -0.46 -0.18 2.02
H 4.30 1.15 -2.86
C 3.76 1.81 0.37
H -1.34 3.06 2.21
H -0.45 -2.37 -0.06
H 3.64 -1.83 -1.28
H 1.82 -1.70 0.68
H 1.50 2.88 -1.01
H 0.92 -0.53 -1.20
H 2.85 2.15 -2.75
O -4.10 -3.78 0.98
H 5.08 -0.84 -1.06
S -2.75 -3.49 -1.36
H 2.73 0.47 -3.28
C 4.07 -1.02 -0.68
H 4.81 1.98 0.15
C 0.27 1.27 -0.19
O -2.68 -1.88 2.36
Si 3.06 0.55 -0.82
C -1.58 -0.64 -0.50
H -0.23 3.21 -1.02
H -4.69 -1.97 -0.86
H 1.94 -0.25 1.66
C -1.22 0.86 -0.36
H 3.25 2.77 0.33
H 0.46 2.08 -2.19
H -1.55 -3.38 1.65
C -2.06 -2.51 1.25
H 0.41 1.65 0.82
H 3.70 1.45 1.40
SMILES: C[C@H]1[C@H](S(N)(=O)=O)[C@@H]2N[C@H]3S[C@@]3(O)[C@H](O)[C@@H]2CC[C@@H]1[Si](C)(C)C